Bond strengths, computed (isolated molecules, 298.15 K, some bonds left out, machine-learned potential, ±0.4 kcal/mol)

COC(=O)CPC1CCC1

| bond | radicals formed | bond dissociation enthalpy (kcal/mol) |
| --- | --- | --- |
| C-H | COC(=O)CPC1C[CH]C1 + [H] | 100.0 |
| C-O | C[O] + O=[C]CPC1CCC1 | 99.7 |
| C-H | COC(=O)CPC1[CH]CC1 + [H] | 99.3 |
| C-H | [CH2]OC(=O)CPC1CCC1 + [H] | 99.3 |
| C-H | COC(=O)CP[C]1CCC1 + [H] | 94.7 |
| C-H | COC(=O)[CH]PC1CCC1 + [H] | 90.8 |
| C-C | CO[C]=O + [CH2]PC1CCC1 | 90.0 |
| C-O | [CH3] + [O]C(=O)CPC1CCC1 | 87.2 |
| P-H | COC(=O)C[P]C1CCC1 + [H] | 80.6 |
| C-P | COC(=O)C[PH] + [CH]1CCC1 | 73.9 |
| C-P | [CH2]C(=O)OC + [PH]C1CCC1 | 69.6 |

COC(=O)CPCl

| bond | radicals formed | bond dissociation enthalpy (kcal/mol) |
| --- | --- | --- |
| C-O | C[O] + O=[C]CPCl | 100.9 |
| C-H | [CH2]OC(=O)CPCl + [H] | 99.8 |
| C-H | COC(=O)[CH]PCl + [H] | 93.5 |
| C-C | CO[C]=O + [CH2]PCl | 90.1 |
| C-O | [CH3] + [O]C(=O)CPCl | 88.4 |
| Cl-P | COC(=O)C[PH] + [Cl] | 82.3 |
| P-H | COC(=O)C[P]Cl + [H] | 77.7 |
| C-P | [CH2]C(=O)OC + [PH]Cl | 66.7 |

COC(=O)PC

| bond | radicals formed | bond dissociation enthalpy (kcal/mol) |
| --- | --- | --- |
| C-H | [CH2]OC(=O)PC + [H] | 99.4 |
| C-H | [CH2]PC(=O)OC + [H] | 98.7 |
| C-O | C[O] + CP[C]=O | 93.1 |
| P-H | COC(=O)[P]C + [H] | 80.4 |
| C-P | COC(=O)[PH] + [CH3] | 75.0 |
| C-P | CO[C]=O + C[PH] | 72.7 |